**Calculated isomers (isolated molecules, 298.15 K)**

C10H12ClNO3S (±0.7 kcal/mol)

| isomer | ΔH relative to the lowest isomer listed (kcal/mol) |
| --- | --- |
| NS(=O)(=O)c1ccc2c(c1)C[C@@H](Cl)OCC2 | 0.6 |
| CS(=O)(=O)CN(C=O)Cc1ccc(Cl)cc1 | 0.0 |

C11H12O2 (±0.2 kcal/mol)

| isomer | ΔH relative to the lowest isomer listed (kcal/mol) |
| --- | --- |
| C=C/C=C(/CC)C(=O)c1ccco1 | 1.4 |
| C=C/C=C(\CC)C(=O)c1ccco1 | 0.0 |

C20H28N2OS (±0.3 kcal/mol)

| isomer | ΔH relative to the lowest isomer listed (kcal/mol) |
| --- | --- |
| C=C[C@@H]1C[C@@H]2C[C@H]3CCCC[C@@H]3C[C@H]2[C@@H]1Sc1cc(N)cc(O)n1 | 7.1 |
| C=C[C@@H]1C[C@@H]2C[C@@H]3CCCC[C@@H]3C[C@@H]2[C@H]1Sc1cc(N)cc(O)n1 | 5.9 |
| C=C[C@@H]1C[C@@H]2C[C@@H]3CCCC[C@H]3C[C@@H]2[C@@H]1Sc1cc(N)cc(O)n1 | 4.6 |
| C=C[C@@H]1C[C@@H]2C[C@@H]3CCCC[C@H]3C[C@@H]2[C@H]1Sc1cc(N)cc(O)n1 | 0.0 |